# Calculated geometry (isolated molecules, Å, at the energy minimum)

## NCO/C=C/C(F)F, C4H7F2NO

Rotational constants (GHz): 5.731, 0.737, 0.729

15
NCO/C=C/C(F)F C4H7F2NO
C 0.851 0.125 0.363
H 1.838 0.262 0.785
H -1.678 -0.522 0.570
H -0.953 -1.354 -0.828
F 1.310 2.368 -2.110
N -1.482 -2.565 0.753
F 0.418 3.384 -0.406
C 1.100 2.258 -0.765
C -1.011 -1.326 0.260
C 0.319 1.045 -0.450
O 0.309 -1.033 0.768
H -1.555 -2.561 1.760
H -0.657 0.963 -0.902
H 2.072 2.284 -0.273
H -0.881 -3.327 0.476

## NCO/C=C\C(F)F, C4H7F2NO

Rotational constants (GHz): 4.744, 0.864, 0.814

15
NCO/C=C\C(F)F C4H7F2NO
H -1.470 1.576 -1.310
C -1.715 0.902 -0.489
O -0.726 -0.145 -0.452
H -2.642 0.382 -0.708
C 0.550 0.293 -0.528
N -1.855 1.653 0.709
H 2.596 -0.072 -0.327
F 2.097 -2.724 -0.506
C 1.599 -0.462 -0.199
H 0.435 -2.165 0.437
F 2.086 -1.951 1.532
C 1.465 -1.842 0.321
H -2.077 1.064 1.498
H 0.683 1.302 -0.905
H -1.028 2.189 0.927

## Nc1ccc(/C=C/OC[C@@H]2CO2)cc1, C11H13NO2

Rotational constants (GHz): 3.110, 0.205, 0.196

27
Nc1ccc(/C=C/OC[C@@H]2CO2)cc1 C11H13NO2
H 4.300 -4.513 0.950
C 0.140 -1.149 0.754
C -1.329 3.255 -0.706
H -2.366 -0.015 1.040
O 0.947 -2.239 0.774
O 3.705 -3.824 -0.973
H 4.353 -2.691 0.706
C 0.091 -0.192 -0.182
H 1.972 -4.565 0.002
C -0.500 2.143 -0.763
H -0.488 -1.130 1.633
N -3.342 4.339 0.113
C 1.807 -2.400 -0.338
H 0.772 -0.214 -1.021
H 1.220 -2.455 -1.259
C 2.570 -3.670 -0.124
H -1.040 4.170 -1.206
H -3.243 4.991 -0.647
C -2.049 0.905 0.568
H -4.311 4.133 0.287
C -0.831 0.949 -0.118
H 0.430 2.206 -1.312
H 2.503 -1.560 -0.418
H -3.817 1.951 1.174
C -2.531 3.206 -0.000
C -2.880 2.012 0.635
C 3.918 -3.643 0.433

## Nc1ccc(/C=C\OC[C@@H]2CO2)cc1, C11H13NO2

Rotational constants (GHz): 2.206, 0.252, 0.238

27
Nc1ccc(/C=C\OC[C@@H]2CO2)cc1 C11H13NO2
H 0.885 2.170 -1.401
C -0.170 0.339 -1.443
C -1.112 -0.985 0.498
C -1.909 -2.976 -1.263
C 0.386 1.394 -0.834
N -2.753 -4.301 0.588
H -0.812 -0.219 1.195
C 1.155 2.666 0.971
H 2.986 1.475 1.206
H 4.573 3.421 1.052
H -1.082 -1.740 -2.792
H -3.232 -4.183 1.465
H -3.337 -4.775 -0.081
C 3.552 3.544 0.719
C 2.624 2.420 0.817
H -1.943 -2.226 2.032
H 0.884 3.579 0.432
O 3.197 2.790 -0.441
C -0.849 -0.819 -0.869
H -2.212 -3.750 -1.957
H -0.085 0.352 -2.522
C -1.267 -1.840 -1.730
H 0.906 2.788 2.024
C -1.755 -2.119 0.970
C -2.163 -3.131 0.100
O 0.373 1.573 0.520
H 3.162 4.554 0.742